Computed conformers (gas phase, atoms numbered as in the SMILES, hydrogens last, ±0.1 kcal/mol)

**CN(C)[C@H]1CN[C@@H]2CCC[C@@]2(C(=O)Nc2n[nH]c3c2CCCC3)C1**

| conformer | shape | ΔE (kcal/mol) |
| --- | --- | --- |
| 1 | C1-N2-C4-C5 61°; C10-C11-C12-O13 40°; C11-C12-N14-C15 -180°; C12-N14-C15-N16 -140°; N2 on C4 equatorial; C8 on C7 equatorial; C10 on C11 equatorial; C12 on C11 axial; hydrogen bond N14-H···N6 1.92 Å | 0.00 |
| 2 | C1-N2-C4-C5 -179°; C10-C11-C12-O13 41°; C11-C12-N14-C15 178°; C12-N14-C15-N16 -138°; N2 on C4 equatorial; C8 on C7 equatorial; C10 on C11 equatorial; C12 on C11 axial; hydrogen bond N14-H···N6 1.92 Å | 0.01 |
| 3 | C1-N2-C4-C5 -177°; C10-C11-C12-O13 47°; C11-C12-N14-C15 -179°; C12-N14-C15-N16 178°; N2 on C4 equatorial; C8 on C7 equatorial; C10 on C11 equatorial; C12 on C11 axial; hydrogen bond N14-H···N6 1.91 Å | 1.34 |

**CN(C)[C@H]1CNC[C@H](C(=O)c2cccc3ncccc23)C1**

| conformer | shape | ΔE (kcal/mol) |
| --- | --- | --- |
| 1 | C1-N2-C4-C5 -176°; C7-C8-C9-O10 -12°; C8-C9-C11-C12 -41°; N2 on C4 axial; C9 on C8 equatorial | 0.00 |
| 2 | C1-N2-C4-C5 162°; C7-C8-C9-O10 -2°; C8-C9-C11-C12 -44°; N2 on C4 equatorial; C9 on C8 axial | 0.54 |
| 3 | C1-N2-C4-C5 -172°; C7-C8-C9-O10 -82°; C8-C9-C11-C12 -119°; N2 on C4 axial; C9 on C8 equatorial | 1.80 |
| 4 | C1-N2-C4-C5 -76°; C7-C8-C9-O10 26°; C8-C9-C11-C12 -53°; N2 on C4 equatorial; C9 on C8 axial | 2.05 |
| 5 | C1-N2-C4-C5 -177°; C7-C8-C9-O10 -137°; C8-C9-C11-C12 -94°; N2 on C4 equatorial; C9 on C8 axial | 2.76 |

**CN(C)[C@H]1CNC[C@H](/N=C\c2cnncn2)C[C@@H]1Cl**

| conformer | shape | ΔE (kcal/mol) |
| --- | --- | --- |
| 1 | C1-N2-C4-C5 -49°; C7-C8-N9-C10 151°; N9-C10-C11-C12 -164° | 0.00 |
| 2 | C1-N2-C4-C5 140°; C7-C8-N9-C10 95°; N9-C10-C11-C12 159° | 0.08 |
| 3 | C1-N2-C4-C5 -49°; C7-C8-N9-C10 112°; N9-C10-C11-C12 -46° | 0.62 |
| 4 | C1-N2-C4-C5 44°; C7-C8-N9-C10 100°; N9-C10-C11-C12 153° | 1.49 |
| 5 | C1-N2-C4-C5 49°; C7-C8-N9-C10 167°; N9-C10-C11-C12 -29° | 1.59 |

**CN(C)[C@H]1CNCC[C@@]1(O)NC(=O)n1ncnn1**

| conformer | shape | ΔE (kcal/mol) |
| --- | --- | --- |
| 1 | C1-N2-C4-C5 82°; C8-C9-O10-H33 63°; C8-C9-N11-C12 -72°; C9-N11-C12-O13 0°; N11-C12-N14-N15 180°; N2 on C4 axial; O10 on C9 axial; N11 on C9 equatorial; hydrogen bond O10-H···O13 2.11 Å; hydrogen bond N11-H···N2 2.12 Å | 0.00 |
| 2 | C1-N2-C4-C5 133°; C8-C9-O10-H33 171°; C8-C9-N11-C12 -163°; C9-N11-C12-O13 2°; N11-C12-N14-N15 -178°; N2 on C4 axial; O10 on C9 axial; N11 on C9 equatorial; hydrogen bond O10-H···O13 2.01 Å | 2.50 |
| 3 | C1-N2-C4-C5 -47°; C8-C9-O10-H33 63°; C8-C9-N11-C12 -72°; C9-N11-C12-O13 4°; N11-C12-N14-N15 -179°; hydrogen bond O10-H···O13 2.13 Å; hydrogen bond N11-H···N2 2.03 Å | 4.12 |
| 4 | C1-N2-C4-C5 80°; C8-C9-O10-H33 63°; C8-C9-N11-C12 -72°; C9-N11-C12-O13 5°; N11-C12-N14-N15 1°; hydrogen bond O10-H···O13 2.13 Å; hydrogen bond N11-H···N2 2.04 Å | 4.39 |
| 5 | C1-N2-C4-C5 39°; C8-C9-O10-H33 60°; C8-C9-N11-C12 -70°; C9-N11-C12-O13 6°; N11-C12-N14-N15 -178°; hydrogen bond O10-H···O13 2.21 Å; hydrogen bond N11-H···N2 2.03 Å | 4.97 |

**CN(C)[C@H]1CNCC[C@@H]1NO**

| conformer | shape | ΔE (kcal/mol) |
| --- | --- | --- |
| 1 | C1-N2-C4-C5 -52°; C8-C9-N10-O11 78°; C9-N10-O11-H28 -125°; N2 on C4 equatorial; N10 on C9 equatorial | 0.00 |
| 2 | C1-N2-C4-C5 32°; C8-C9-N10-O11 59°; C9-N10-O11-H28 123°; N2 on C4 axial; N10 on C9 axial | 4.82 |
| 3 | C1-N2-C4-C5 -50°; C8-C9-N10-O11 79°; C9-N10-O11-H28 -126° | 4.87 |
| 4 | C1-N2-C4-C5 -50°; C8-C9-N10-O11 163°; C9-N10-O11-H28 130°; N2 on C4 axial; N10 on C9 axial | 6.06 |
| 5 | C1-N2-C4-C5 89°; C8-C9-N10-O11 74°; C9-N10-O11-H28 -122°; N2 on C4 equatorial; N10 on C9 equatorial | 6.07 |

**CN(C)[C@H]1CNCCc2c(Cc3ocnc3P(C)C)cccc21**

| conformer | shape | ΔE (kcal/mol) |
| --- | --- | --- |
| 1 | C1-N2-C4-C5 -175°; C9-C10-C11-C12 -87°; C10-C11-C12-O13 179°; N15-C16-P17-C18 63° | 0.00 |
| 2 | C1-N2-C4-C5 -179°; C9-C10-C11-C12 71°; C10-C11-C12-O13 -164°; N15-C16-P17-C18 59° | 0.28 |
| 3 | C1-N2-C4-C5 -174°; C9-C10-C11-C12 -174°; C10-C11-C12-O13 78°; N15-C16-P17-C18 -55° | 1.25 |
| 4 | C1-N2-C4-C5 50°; C9-C10-C11-C12 177°; C10-C11-C12-O13 85°; N15-C16-P17-C18 -59° | 1.28 |
| 5 | C1-N2-C4-C5 57°; C9-C10-C11-C12 -69°; C10-C11-C12-O13 -53°; N15-C16-P17-C18 46° | 1.93 |